## Geometry (calculated, isolated molecules, Å, at the energy minimum)

### CS(=O)(=O)[C@H]1SCCC[C@@H]1C(=O)N[C@@H]1Cc2c(C(N)=O)n[nH]c2N1, C13H19N5O4S2

43
CS(=O)(=O)[C@H]1SCCC[C@@H]1C(=O)N[C@@H]1Cc2c(C(N)=O)n[nH]c2N1
H -0.8274 -2.3209 -0.1001
H 0.0278 1.4888 -1.9540
C 1.2152 -2.8898 1.9562
H 1.8877 3.6848 -0.1887
C 1.0582 -1.3101 0.3536
N 1.4632 -3.7835 2.9307
H -0.6430 2.2837 0.7300
H -0.8483 4.6840 0.7363
C 0.9775 3.6193 0.4061
H -0.3591 -8.0219 0.8143
H 1.2858 3.5473 1.4479
H -0.6149 -0.0540 -0.0069
N 1.0573 -5.0295 2.5655
C -0.3353 2.3588 -1.4037
H 1.8971 -3.6531 3.8247
S -2.1184 2.1291 -1.3202
C 0.2437 -2.5383 -0.1261
C 1.0484 1.0981 0.2974
H 2.1544 -1.0653 2.1172
O -0.5224 -5.8793 -0.5057
H -3.7128 1.7912 -2.9409
H 0.5054 -2.8135 -1.1441
H -1.2678 5.4332 -1.3890
H -2.4081 2.8636 -3.5388
N 1.2978 -1.5100 1.8177
H 2.0264 -1.2840 -0.1479
C -0.2274 5.1467 -1.2675
H 0.5663 5.7180 0.6460
H 0.4238 -7.2519 2.1737
C 0.6204 -3.5434 0.9142
S 0.1405 3.7742 -2.3983
O -2.7132 3.3138 -0.7719
N 0.3930 -0.0719 0.0804
H -2.1470 1.0880 -3.4307
N 0.0183 -7.2065 1.2573
C -2.6387 1.9535 -2.9950
C 0.2149 2.3509 0.0522
O 2.2145 1.1390 0.6528
C -0.0413 -6.0236 0.6053
C 0.5308 -4.8753 1.3457
O -2.3360 0.8673 -0.6540
C 0.0913 4.8421 0.2056
H 0.4014 5.9507 -1.6475

Rotational constants (GHz): 0.470, 0.089, 0.080

### O=C(COC(F)(F)F)Cc1ccc([N+](=O)[O-])cc1, C10H8F3NO4

26
O=C(COC(F)(F)F)Cc1ccc([N+](=O)[O-])cc1
C 0.2109 -2.0726 -0.7525
O 1.4808 2.0502 -0.4040
H 0.8541 3.3851 1.0633
C -1.1664 1.4730 -0.9531
H 1.0047 -2.6790 -1.1585
C -0.9910 0.0193 -0.5822
C -0.6733 -2.6196 0.1625
H -0.5234 1.7228 -1.7949
O -1.3045 -4.4843 1.3598
O -1.6472 2.9393 0.8783
H 0.7263 -0.2954 -1.8286
C -0.8175 2.3420 0.2361
H -2.3777 -2.3587 1.4252
F 3.4088 1.4867 -1.1800
C 0.6289 2.3871 0.6949
H 0.7503 1.6626 1.5021
F 2.8214 0.6865 0.7316
N -0.5063 -4.0246 0.5570
C -1.7125 -1.8892 0.7184
F 3.3545 2.7569 0.5623
O 0.4197 -4.6461 0.0581
C -1.8632 -0.5633 0.3401
C 0.0443 -0.7436 -1.1199
H -2.2021 1.6863 -1.2085
H -2.6658 0.0263 0.7632
C 2.7462 1.7520 -0.0704

Rotational constants (GHz): 0.621, 0.242, 0.194

### C[Si](C)(C)[C@H]1CNCC[C@H]1S(N)(=O)=O, C8H20N2O2SSi

34
C[Si](C)(C)[C@H]1CNCC[C@H]1S(N)(=O)=O
C -0.3354 -2.1450 0.4885
H -2.0754 -0.9993 1.0208
C 1.1788 2.4607 0.6672
C -0.8162 0.2629 -0.1843
H -1.9073 -2.8610 -0.7869
H -2.4708 -0.5729 -1.2952
H 2.2254 -0.9397 -1.1822
C 0.8084 1.7867 -2.2388
H -0.9315 -1.8320 -2.7642
H 0.7527 1.0195 -3.0114
C -1.0022 -0.8261 0.8832
H -0.5580 -2.9097 1.2328
H 1.9982 3.0865 0.3082
O -1.0442 -1.3185 3.4365
H 0.7440 -2.0097 0.4499
H 1.4492 2.1060 1.6614
H -1.4485 1.1114 0.1017
C 2.3644 -0.1202 -0.4775
S -0.4631 -0.3879 2.5196
Si 0.9042 1.0371 -0.5237
H -0.2982 -3.4688 -1.2050
N -0.6465 -1.5161 -1.8472
C -1.4083 -0.3326 -1.4698
O 0.9534 -0.1798 2.4901
C -0.8449 -2.5860 -0.8764
H 3.2623 0.4295 -0.7692
H 2.5264 -0.5261 0.5197
H 1.7078 2.3777 -2.4223
N -1.2062 1.0586 2.7804
H 0.2945 3.0983 0.7396
H -1.3662 0.3891 -2.2826
H -0.0494 2.4523 -2.3533
H -1.7445 1.0259 3.6340
H -0.5531 1.8293 2.7563

Rotational constants (GHz): 0.725, 0.515, 0.383

### CO[C@](O)(CCN)c1ccccc1, C10H15NO2

28
CO[C@](O)(CCN)c1ccccc1
H 1.5737 1.1930 -0.6868
H -1.7474 0.2290 1.7932
C 0.0950 -0.3810 0.9032
O -1.6403 0.3057 -0.5525
H -1.0999 -0.5008 4.0734
C -0.7801 -0.2157 1.9718
H 0.2235 2.1423 -0.0775
C -0.4120 -0.6302 3.2494
H -1.3486 2.4475 -3.3803
C 0.8311 -1.2109 3.4673
H 0.9542 2.7304 -2.4316
N -1.1434 2.2894 -2.4036
H 1.1149 -1.5336 4.4592
H -0.0804 -2.6811 -2.2165
H -1.7913 0.9120 -1.3015
C -0.2591 0.1041 -0.4928
C 0.5093 1.3896 -0.8158
H 2.6751 -1.8371 2.5598
C 0.2667 1.9049 -2.2265
H 0.4827 1.1066 -2.9332
H 2.0151 -1.1075 0.2911
C 1.7085 -1.3797 2.3999
H -0.2839 -2.5855 -0.4543
H -1.3326 3.1581 -1.9196
H -1.5598 -1.9715 -1.5264
O 0.1706 -0.8282 -1.4720
C -0.4839 -2.0846 -1.4034
C 1.3421 -0.9653 1.1262

Rotational constants (GHz): 1.514, 0.504, 0.475